**Geometry, calculated (gas phase, Å, at the energy minimum)**

Fc1nc(/N=C(/S)c2nnon2)ns1, C4HFN6OS2

Rotational constants (GHz): 0.898, 0.400, 0.311

15
Fc1nc(/N=C(/S)c2nnon2)ns1
F 1.1619 2.4467 -2.5054
N -1.3872 -0.7481 -0.3032
C 0.2704 -0.2143 1.4214
N 2.3730 0.0730 1.4667
C -0.5739 -0.2173 -1.3018
N -0.3290 -0.9239 -2.3778
S -2.1299 -1.1639 2.1993
N 0.4596 0.3285 2.5862
C 0.5640 1.3060 -2.2693
C -1.0450 -0.6669 0.9212
S 0.6045 0.0012 -3.3768
N 1.4624 -0.3771 0.7383
H -3.1158 -1.4546 1.3410
N -0.1030 1.0711 -1.1927
O 1.7880 0.5398 2.6527

Fc1nc(/N=C(\S)c2nnon2)ns1, C4HFN6OS2

Rotational constants (GHz): 1.435, 0.263, 0.223

15
Fc1nc(/N=C(\S)c2nnon2)ns1
C -0.3992 0.0735 -1.3792
C -1.3167 -0.1543 -3.3006
N 1.1345 0.1086 3.1626
F -2.1782 -0.4682 -4.2333
N 0.5818 0.6262 -2.0733
N -0.7925 -0.7109 3.9366
H 2.0453 0.7399 -0.8304
S 2.2383 0.5389 0.4856
N -1.5086 -0.3837 -2.0525
C 0.2884 -0.1307 2.2049
N -0.4282 -0.0703 -0.0092
C 0.5707 0.0999 0.7758
S 0.1722 0.6136 -3.6719
N -0.9018 -0.6383 2.6962
O 0.4942 -0.2441 4.2886

Fc1nc(/N=C/c2ccccc2)[nH]c1F, C10H7F2N3

Rotational constants (GHz): 2.152, 0.221, 0.200

22
Fc1nc(/N=C/c2ccccc2)[nH]c1F
F 5.0217 1.2164 2.4181
H -1.4559 1.6402 0.4573
C -1.8211 -1.2128 -1.3312
C -3.2668 1.0202 -0.5270
C -1.9411 0.8883 -0.1477
H -3.6203 -1.8407 -2.3160
C 4.0921 -0.6069 1.0597
H -4.9101 0.1444 -1.6008
C 4.0938 0.5744 1.7343
C -3.8751 0.0377 -1.3085
N 2.8828 -0.8513 0.5080
H 2.4756 1.9483 1.9551
H 0.6948 -1.3118 -0.5217
C 2.1357 0.1836 0.8433
H -3.8325 1.8869 -0.2161
N 2.8309 1.0808 1.5946
C 0.1910 -0.4101 -0.1707
C -1.2074 -0.2335 -0.5488
N 0.8146 0.4529 0.5450
H -1.2514 -2.0796 -1.6399
F 5.1003 -1.4489 0.9235
C -3.1517 -1.0785 -1.7104

Fc1nc(/N=C\c2ccccc2)[nH]c1F, C10H7F2N3

Rotational constants (GHz): 1.579, 0.289, 0.244

22
Fc1nc(/N=C\c2ccccc2)[nH]c1F
C 2.4571 0.2202 2.6525
C 1.2117 -0.3483 2.4090
H -2.3796 0.1789 -3.3836
C 2.5018 1.0436 0.3982
C -3.1421 -1.2104 -0.6617
C 0.7440 0.7127 -1.2231
H 4.0745 1.3635 1.8160
N -2.4588 -0.2146 -2.4626
C 1.2416 0.4805 0.1405
H 3.0074 1.5858 -0.3905
C 3.1053 0.9195 1.6397
H -0.3648 -0.6670 0.9907
N -0.3289 0.4612 -1.8847
F -3.8505 -1.8660 0.2399
C -1.4814 -0.1731 -1.5057
F -4.6308 -1.0760 -2.6078
H 2.9202 0.1178 3.6237
H 1.4775 1.2475 -1.8244
H 0.7064 -0.8948 3.1929
C -3.5213 -0.8751 -1.9249
C 0.6008 -0.2246 1.1672
N -1.8900 -0.7812 -0.4014

Fc1nc2c(/C(Cl)=C/Br)nccc2o1, C8H3BrClFN2O

Rotational constants (GHz): 0.735, 0.273, 0.199

17
Fc1nc2c(/C(Cl)=C/Br)nccc2o1
C 1.1048 1.9965 1.2166
C -0.3888 -0.5635 -0.6003
C 0.1492 -1.2274 2.0869
N 0.6523 1.6969 0.0627
C 0.4599 0.0088 1.5662
N -0.6986 -1.7671 -0.1156
Cl -1.4097 -1.5890 -2.8971
H 0.0065 1.6931 -2.0551
C 0.2112 0.3756 0.2518
F 1.6332 3.1216 1.5727
H -0.7303 -3.0773 1.4593
C -0.6971 -0.2978 -2.0205
C -0.4422 -2.0786 1.1609
H 0.3421 -1.5153 3.1078
O 1.0482 1.0787 2.1977
Br -0.8017 1.2643 -4.3898
C -0.4389 0.8806 -2.6041

Fc1nc2c(/C(Cl)=C\Br)nccc2o1, C8H3BrClFN2O

Rotational constants (GHz): 0.532, 0.391, 0.289

17
Fc1nc2c(/C(Cl)=C\Br)nccc2o1
C 0.3932 -1.4069 1.8387
C -0.9887 -1.2742 -0.0187
C 1.1640 2.6946 -0.2575
Br -0.6143 3.2008 0.0381
O -1.9664 -1.5339 -0.9469
N -0.7943 0.2578 -1.6903
H 0.7089 -1.8632 2.7667
H 1.8145 3.5018 -0.5514
C -0.2688 -0.1720 -0.4638
C 1.6046 1.4511 -0.0778
Cl 3.2890 1.1305 -0.3062
C 0.7893 0.2839 0.3147
F -2.5576 -0.6155 -2.8748
C -1.7432 -0.5728 -1.8707
C -0.6965 -1.9382 1.1490
N 1.1119 -0.3489 1.4453
H -1.2456 -2.7949 1.5055